Calculated vibrations of C=CC[C@](O)(C#N)Cc1ccccc1, C12H13NO (gas phase, harmonic)

Frequencies (harmonic, cm-1): 32, 61, 71, 96, 102, 150, 170, 211, 268, 317, 337, 390, 398, 413, 430, 441, 489, 566, 578, 628, 637, 666, 713, 752, 774, 846, 862, 886, 919, 934, 955, 974, 990, 1008, 1019, 1029, 1039, 1051, 1075, 1096, 1121, 1170, 1175, 1203, 1233, 1251, 1291, 1311, 1330, 1339, 1355, 1368, 1398, 1457, 1482, 1489, 1492, 1535, 1633, 1655, 1690, 2281, 3050, 3060, 3108, 3114, 3142, 3160, 3169, 3182, 3190, 3199, 3209, 3239, 3762
Zero-point energy: 581.5 kJ/mol
Entropy at 298.15 K (vibrations below 60 cm^-1 counted as 60): 480.5 J/(mol K)
Rotational constants (GHz): 1.239, 0.432, 0.391